Distorted molecules: calculated forces (kcal/mol/Å, ±0.2) and positions (Å); atoms in the order of the SMILES, hydrogens last

# Nc1ccc(/C=C/C(=O)Cc2ccco2)cc1

Energy above the relaxed shape: 44.5 kcal/mol

{"atoms": ["N", "C", "C", "C", "C", "C", "C", "C", "O", "C", "C", "C", "C", "C", "O", "C", "C", "H", "H", "H", "H", "H", "H", "H", "H", "H", "H", "H", "H", "H"],
 "forces": [[-0.6, 4.2, -1.2], [-14.5, -21.4, 20.1], [20.1, -6.1, -23.9], [-56.3, -67.4, 74.1], [173.8, 20.6, -212.7], [-56.5, 60.4, 62.1], [-13.7, 27.2, 14.1], [-1.8, -5.2, 4.4], [1.5, 1.7, -2.4], [-0.3, 0.5, -0.4], [0.6, -0.2, 0.6], [-0.6, 0.0, -0.7], [0.0, 0.5, -0.5], [0.4, -0.3, 0.8], [-0.1, 0.0, -0.2], [-40.6, -24.0, 51.3], [-9.7, 35.0, 8.9], [0.3, 0.0, -0.4], [0.4, -0.1, 0.5], [-0.7, 2.5, 0.7], [-4.9, -21.9, 7.7], [4.8, -8.6, -4.6], [0.4, -0.3, -0.4], [-0.3, 0.4, 0.2], [0.1, 0.1, 0.3], [0.2, 0.0, 0.1], [-0.2, -0.1, 0.2], [-0.2, 0.0, -0.1], [-2.3, 1.7, 2.6], [0.9, 0.9, -1.2]],
 "positions": [[3.114, -3.407, -2.911], [2.506, -2.276, -2.378], [1.621, -2.388, -1.298], [1.058, -1.262, -0.73], [1.177, 0.001, -0.995], [0.78, 1.234, -0.651], [-0.035, 1.326, 0.414], [-0.541, 2.642, 0.851], [-0.268, 3.681, 0.282], [-1.413, 2.676, 2.106], [-2.272, 1.483, 2.293], [-2.305, 0.485, 3.214], [-3.34, -0.416, 2.799], [-3.851, 0.105, 1.658], [-3.214, 1.262, 1.333], [2.238, 0.12, -2.29], [2.81, -1.004, -2.866], [3.442, -3.307, -3.856], [2.608, -4.266, -2.774], [1.379, -3.369, -0.911], [0.37, -1.382, 0.096], [1.036, 2.164, -1.147], [-0.346, 0.457, 0.976], [-2.0, 3.591, 2.063], [-0.741, 2.752, 2.963], [-1.672, 0.404, 4.079], [-3.658, -1.321, 3.284], [-4.634, -0.203, 0.991], [2.479, 1.099, -2.683], [3.495, -0.899, -3.696]]}

# C[Si](C)(C)O/C=C\Cc1ccccc1

Energy above the relaxed shape: 34.6 kcal/mol

{"atoms": ["C", "Si", "C", "C", "O", "C", "C", "C", "C", "C", "C", "C", "C", "C", "H", "H", "H", "H", "H", "H", "H", "H", "H", "H", "H", "H", "H", "H", "H", "H", "H", "H"],
 "forces": [[5.4, 0.5, -1.1], [-46.8, -2.3, 1.4], [96.2, 88.4, 80.9], [-14.6, 2.9, 5.8], [5.8, -3.3, 1.1], [0.2, 0.8, -1.8], [0.1, -0.3, 0.0], [0.6, 0.3, 0.0], [0.3, -0.5, -0.1], [-0.4, -0.1, -0.2], [0.6, -0.3, 0.3], [-0.7, 0.8, -0.3], [0.6, -0.7, 0.2], [-0.3, 1.0, -0.1], [0.1, 0.0, 1.0], [0.2, 0.2, -1.6], [0.0, -0.3, 0.1], [-57.6, -41.1, -36.5], [3.4, 2.3, -47.5], [8.9, -46.8, -0.4], [0.8, 0.7, 0.0], [-2.9, -2.2, -2.3], [0.8, 0.6, 0.5], [-0.2, -0.1, 0.1], [-0.1, -0.2, 0.3], [-0.4, 0.2, -0.1], [-0.2, -0.2, 0.3], [-0.1, 0.1, 0.0], [0.0, 0.0, 0.0], [0.1, -0.1, 0.1], [-0.1, 0.1, 0.0], [0.2, -0.6, 0.0]],
 "positions": [[-0.492, -3.087, 1.923], [-0.286, -2.795, 0.106], [1.249, -3.299, -0.617], [-1.472, -3.817, -0.898], [-0.637, -1.183, -0.1], [-0.601, -0.547, -1.304], [-0.917, 0.74, -1.444], [-1.33, 1.634, -0.314], [-0.239, 2.608, 0.067], [-0.429, 3.984, -0.027], [0.588, 4.87, 0.321], [1.81, 4.384, 0.77], [2.008, 3.01, 0.868], [0.993, 2.13, 0.517], [0.185, -2.453, 2.495], [-1.511, -2.864, 2.238], [-0.278, -4.126, 2.178], [2.168, -2.502, 0.112], [1.593, -2.891, -1.508], [1.731, -4.161, -0.297], [-1.389, -3.593, -1.963], [-2.503, -3.631, -0.596], [-1.271, -4.882, -0.771], [-0.292, -1.144, -2.156], [-0.831, 1.164, -2.436], [-2.225, 2.192, -0.591], [-1.582, 1.017, 0.548], [-1.38, 4.367, -0.375], [0.425, 5.935, 0.241], [2.6, 5.069, 1.041], [2.957, 2.624, 1.217], [1.15, 1.062, 0.585]]}